Conformers, computed (isolated molecules, atoms numbered as in the SMILES, hydrogens last, from a machine-learned potential, ±0.1 kcal/mol):

NCCSC(=O)CCc1ccccc1

conformer: shape | ΔE (kcal/mol)
1: H15-N1-C2-C3 -61°; N1-C2-C3-S4 179°; C2-C3-S4-C5 -80°; C3-S4-C5-O6 -3°; S4-C5-C7-C8 -120° | 0.00
2: H15-N1-C2-C3 -69°; N1-C2-C3-S4 61°; C2-C3-S4-C5 -93°; C3-S4-C5-O6 -4°; S4-C5-C7-C8 -52° | 0.09
3: H15-N1-C2-C3 -66°; N1-C2-C3-S4 61°; C2-C3-S4-C5 -96°; C3-S4-C5-O6 -1°; S4-C5-C7-C8 133° | 0.14
4: H15-N1-C2-C3 -59°; N1-C2-C3-S4 61°; C2-C3-S4-C5 80°; C3-S4-C5-O6 3°; S4-C5-C7-C8 -136° | 0.39
5: H15-N1-C2-C3 -61°; N1-C2-C3-S4 178°; C2-C3-S4-C5 -80°; C3-S4-C5-O6 -3°; S4-C5-C7-C8 -104° | 1.14

NCCSC(=O)COc1ccccc1

1: H15-N1-C2-C3 50°; N1-C2-C3-S4 60°; C2-C3-S4-C5 -97°; C3-S4-C5-O6 -4°; S4-C5-C7-O8 -28° | 0.00
2: H15-N1-C2-C3 71°; N1-C2-C3-S4 -61°; C2-C3-S4-C5 -79°; C3-S4-C5-O6 -6°; S4-C5-C7-O8 -26° | 0.36
3: H15-N1-C2-C3 -58°; N1-C2-C3-S4 -179°; C2-C3-S4-C5 82°; C3-S4-C5-O6 2°; S4-C5-C7-O8 23° | 1.02
4: H15-N1-C2-C3 172°; N1-C2-C3-S4 179°; C2-C3-S4-C5 -81°; C3-S4-C5-O6 -2°; S4-C5-C7-O8 21° | 1.25
5: H15-N1-C2-C3 58°; N1-C2-C3-S4 61°; C2-C3-S4-C5 80°; C3-S4-C5-O6 2°; S4-C5-C7-O8 -3° | 1.67

NCSC(=O)CB(O)O

1: H10-N1-C2-S3 57°; N1-C2-S3-C4 70°; C2-S3-C4-O5 0°; S3-C4-C6-B7 -136°; C4-C6-B7-O8 -28°; hydrogen bond O8-H···O5 1.97 Å | 0.00
2: H10-N1-C2-S3 61°; N1-C2-S3-C4 -174°; C2-S3-C4-O5 0°; S3-C4-C6-B7 -135°; C4-C6-B7-O8 154°; hydrogen bond O9-H···O5 1.97 Å | 2.67
3: H10-N1-C2-S3 -78°; N1-C2-S3-C4 -82°; C2-S3-C4-O5 -5°; S3-C4-C6-B7 -137°; C4-C6-B7-O8 -26°; hydrogen bond O8-H···O5 1.97 Å | 4.27
4: H10-N1-C2-S3 -84°; N1-C2-S3-C4 -70°; C2-S3-C4-O5 -29°; S3-C4-C6-B7 -86°; C4-C6-B7-O8 -174°; hydrogen bond O9-H···N1 2.01 Å | 6.42
5: H10-N1-C2-S3 159°; N1-C2-S3-C4 -80°; C2-S3-C4-O5 -7°; S3-C4-C6-B7 -131°; C4-C6-B7-O8 153°; hydrogen bond O9-H···O5 1.99 Å | 7.11

NCSC(=O)CC(=O)O

1: H10-N1-C2-S3 65°; N1-C2-S3-C4 -69°; C2-S3-C4-O5 -2°; S3-C4-C6-C7 143°; C4-C6-C7-O8 -151°; hydrogen bond O9-H···O5 1.80 Å | 0.00
2: H10-N1-C2-S3 64°; N1-C2-S3-C4 -68°; C2-S3-C4-O5 -5°; S3-C4-C6-C7 -95°; C4-C6-C7-O8 2° | 0.19
3: H10-N1-C2-S3 64°; N1-C2-S3-C4 -70°; C2-S3-C4-O5 3°; S3-C4-C6-C7 -163°; C4-C6-C7-O8 -106° | 0.42
4: H10-N1-C2-S3 -62°; N1-C2-S3-C4 -179°; C2-S3-C4-O5 0°; S3-C4-C6-C7 180°; C4-C6-C7-O8 -180°; hydrogen bond O9-H···O5 1.74 Å | 2.90

Nc1ccc(CC(=O)SCC(F)(F)F)cc1

1: H17-N1-C2-C3 156°; C4-C5-C6-C7 -114°; C5-C6-C7-O8 -87°; C6-C7-S9-C10 -174°; C7-S9-C10-C11 99° | 0.00
2: H17-N1-C2-C3 -157°; C4-C5-C6-C7 72°; C5-C6-C7-O8 -84°; C6-C7-S9-C10 -177°; C7-S9-C10-C11 -103° | 0.09
3: H17-N1-C2-C3 -157°; C4-C5-C6-C7 77°; C5-C6-C7-O8 -82°; C6-C7-S9-C10 -175°; C7-S9-C10-C11 177° | 1.53
4: H17-N1-C2-C3 -26°; C4-C5-C6-C7 -105°; C5-C6-C7-O8 -86°; C6-C7-S9-C10 -175°; C7-S9-C10-C11 -179° | 1.59

Nc1ccc(CC(=O)SCS)cc1

1: H14-N1-C2-C3 26°; C4-C5-C6-C7 -95°; C5-C6-C7-O8 -80°; C6-C7-S9-C10 -175°; C7-S9-C10-S11 76° | 0.00
2: H14-N1-C2-C3 157°; C4-C5-C6-C7 -77°; C5-C6-C7-O8 86°; C6-C7-S9-C10 176°; C7-S9-C10-S11 78° | 0.17
3: H14-N1-C2-C3 -27°; C4-C5-C6-C7 99°; C5-C6-C7-O8 75°; C6-C7-S9-C10 177°; C7-S9-C10-S11 76° | 0.18
4: H14-N1-C2-C3 157°; C4-C5-C6-C7 67°; C5-C6-C7-O8 -84°; C6-C7-S9-C10 -176°; C7-S9-C10-S11 -78° | 0.19
5: H14-N1-C2-C3 -27°; C4-C5-C6-C7 69°; C5-C6-C7-O8 -114°; C6-C7-S9-C10 179°; C7-S9-C10-S11 -77° | 0.52